Calculated positions (Å), relaxed positions (Å), forces (eV/Å, ±0.009) and work on the way back, half of force times distance (eV), distorted molecules. Atoms in the order of the SMILES, hydrogens last

CC(=O)O[C@H](O)[C@H](O)COc1ccccc1

atom x y z x0 y0 z0 Fx Fy Fz work
C1 -1.193 1.071 -3.490 -1.257 1.040 -3.459 -0.129 -0.658 -3.244 -0.036
C2 0.351 1.167 -3.060 0.145 1.118 -2.946 -25.517 -25.365 6.158 3.601
O3 0.929 1.957 -3.235 0.926 2.015 -3.169 21.269 25.603 -5.699 0.523
O4 0.390 0.104 -2.115 0.457 0.049 -2.196 0.873 -0.037 -1.436 0.088
C5 1.668 0.140 -1.556 1.761 0.107 -1.595 0.938 -2.875 -7.224 0.232
O6 2.667 0.048 -2.631 2.761 0.049 -2.556 -0.416 -2.335 2.703 0.081
C7 1.930 -0.967 -0.796 1.922 -1.116 -0.712 1.668 -7.670 6.748 0.848
O8 1.981 -2.293 -1.485 1.987 -2.296 -1.477 1.041 2.569 -1.314 -0.006
C9 0.825 -1.248 0.280 0.767 -1.292 0.246 -1.997 -2.255 -0.895 0.123
O10 0.669 -0.143 1.115 0.704 -0.114 1.028 2.071 0.396 -1.390 0.102
C11 -0.276 -0.096 2.057 -0.309 -0.022 1.936 -1.119 -0.616 -2.310 0.135
C12 -1.303 -1.040 2.048 -1.264 -1.012 2.143 -1.103 10.251 10.627 0.627
C13 -2.273 -0.854 3.203 -2.260 -0.807 3.098 1.652 -1.233 -5.017 0.245
C14 -2.427 0.336 3.793 -2.307 0.362 3.841 5.532 2.952 0.100 0.373
C15 -1.324 1.345 3.789 -1.341 1.344 3.626 0.692 -3.853 -5.689 0.460
C16 -0.282 1.123 2.674 -0.347 1.158 2.680 -5.781 -0.635 6.257 0.196
H17 -1.378 0.109 -4.185 -1.368 0.145 -4.069 0.254 1.962 2.021 0.154
H18 -1.894 1.164 -2.652 -1.947 0.958 -2.622 0.537 -0.643 -0.038 0.051
H19 -1.472 1.939 -4.169 -1.478 1.924 -4.045 0.713 -0.863 0.712 0.048
H20 1.623 0.971 -1.109 1.810 1.025 -1.012 1.219 6.486 3.924 0.479
H21 2.661 0.806 -3.131 2.719 0.879 -3.044 0.063 2.743 -1.566 0.034
H22 2.895 -1.030 -0.132 2.845 -0.962 -0.143 -1.359 1.280 -1.660 0.087
H23 2.629 -2.095 -2.228 2.567 -2.117 -2.223 -1.262 -0.605 1.216 0.049
H24 -0.160 -1.435 -0.411 -0.155 -1.437 -0.319 1.974 0.208 1.929 0.093
H25 1.038 -2.211 0.969 0.947 -2.168 0.872 -0.277 1.935 -1.947 0.149
H26 -1.281 -1.784 1.546 -1.247 -1.931 1.579 0.155 -9.251 -6.110 0.582
H27 -3.002 -1.614 3.225 -3.001 -1.578 3.255 -0.910 -0.658 0.499 -0.005
H28 -3.065 0.554 4.519 -3.081 0.510 4.579 -3.291 0.268 2.775 0.104
H29 -1.348 2.279 4.270 -1.363 2.260 4.200 -0.213 0.867 0.706 -0.031
H30 0.377 1.878 2.632 0.408 1.909 2.502 2.722 2.030 -0.833 0.128

Sum of the work: 9.512 eV. Energy above the relaxed shape: 8.706 eV

C/C(=C\c1ccco1)c1ccc(F)cc1

atom x y z x0 y0 z0 Fx Fy Fz work
C1 -1.813 -0.191 -0.707 -1.813 -0.191 -0.707 0.098 0.110 -0.156 0.000
C2 -0.408 0.037 -0.217 -0.408 0.037 -0.217 -0.468 -0.953 1.649 0.000
C3 0.143 -0.605 0.833 0.143 -0.605 0.833 -0.198 -0.479 0.427 0.000
C4 -0.419 -1.585 1.729 -0.419 -1.585 1.729 0.062 -0.032 -0.045 0.000
C5 0.148 -2.181 2.821 0.148 -2.181 2.821 0.017 -0.010 0.024 0.000
C6 -0.826 -3.076 3.355 -0.826 -3.076 3.355 -0.037 -0.004 0.002 0.000
C7 -1.913 -2.965 2.551 -1.913 -2.965 2.551 0.054 0.013 -0.004 0.000
O8 -1.686 -2.067 1.556 -1.686 -2.067 1.556 -0.006 0.001 0.018 0.000
C9 0.431 0.989 -0.843 0.410 1.005 -0.980 -1.317 0.911 -7.004 0.501
C10 1.398 1.782 -0.363 1.398 1.782 -0.363 1.050 0.432 2.256 0.000
C11 2.176 2.674 -1.087 2.176 2.674 -1.087 0.057 0.232 -0.857 0.000
C12 1.954 2.793 -2.448 1.954 2.793 -2.448 0.433 0.219 0.736 0.000
F13 2.700 3.657 -3.155 2.700 3.657 -3.155 -0.025 -0.005 -0.047 0.000
C14 0.979 2.062 -3.097 0.979 2.062 -3.097 -0.632 -0.670 0.309 0.000
C15 0.207 1.176 -2.354 0.207 1.176 -2.354 0.683 0.018 2.412 0.000
H16 -2.236 0.740 -1.082 -2.236 0.740 -1.082 0.010 -0.005 -0.005 0.000
H17 -2.450 -0.579 0.078 -2.450 -0.579 0.078 0.036 0.009 0.023 0.000
H18 -1.825 -0.913 -1.526 -1.825 -0.913 -1.526 0.000 0.014 0.004 0.000
H19 1.181 -0.397 1.065 1.181 -0.397 1.065 -0.035 0.023 0.017 0.000
H20 1.140 -1.994 3.193 1.140 -1.994 3.193 -0.018 -0.001 -0.012 0.000
H21 -0.736 -3.714 4.216 -0.736 -3.714 4.216 0.006 0.005 -0.006 0.000
H22 -2.878 -3.433 2.546 -2.878 -3.433 2.546 -0.021 -0.011 0.003 0.000
H23 1.545 1.707 0.706 1.545 1.707 0.706 0.307 0.265 0.181 0.000
H24 2.932 3.282 -0.613 2.932 3.282 -0.613 -0.027 -0.031 0.025 0.000
H25 0.830 2.187 -4.159 0.830 2.187 -4.159 -0.021 -0.015 -0.029 0.000
H26 -0.554 0.599 -2.858 -0.554 0.599 -2.858 -0.010 -0.034 0.079 0.000

Sum of the work: 0.501 eV. Energy above the relaxed shape: 0.536 eV

C#C/C=C/N[C@H](C=C)c1ccc(C)cc1

atom x y z x0 y0 z0 Fx Fy Fz work
C1 -0.033 3.507 -5.129 -0.033 3.507 -5.129 -0.401 -5.417 6.013 0.000
C2 -0.100 2.622 -4.139 -0.094 2.702 -4.229 0.671 9.361 -10.381 0.844
C3 -0.151 1.735 -3.189 -0.151 1.735 -3.189 -0.152 -3.677 3.663 0.000
C4 -0.545 2.069 -1.943 -0.545 2.069 -1.943 -0.142 -0.171 0.678 0.000
N5 -0.652 1.218 -0.872 -0.652 1.218 -0.872 0.045 0.068 -0.075 0.000
C6 -0.004 -0.085 -0.876 -0.004 -0.085 -0.876 0.019 -0.029 0.006 0.000
C7 -0.816 -1.139 -1.585 -0.816 -1.139 -1.585 0.000 -0.012 0.001 0.000
C8 -2.039 -0.962 -2.075 -2.039 -0.962 -2.075 -0.012 0.037 -0.001 0.000
C9 0.290 -0.493 0.550 0.290 -0.493 0.550 -0.006 0.007 -0.021 0.000
C10 1.589 -0.454 1.048 1.589 -0.454 1.048 0.020 0.001 0.006 0.000
C11 1.852 -0.802 2.369 1.852 -0.802 2.369 0.040 0.001 -0.014 0.000
C12 0.824 -1.189 3.225 0.824 -1.189 3.225 -0.035 -0.003 0.015 0.000
C13 1.103 -1.539 4.660 1.103 -1.539 4.660 -0.017 -0.004 0.003 0.000
C14 -0.477 -1.224 2.721 -0.477 -1.224 2.721 -0.013 -0.005 -0.011 0.000
C15 -0.743 -0.886 1.400 -0.743 -0.886 1.400 0.003 -0.006 0.029 0.000
H16 0.018 4.218 -5.915 0.018 4.218 -5.915 -0.004 0.050 -0.040 0.000
H17 0.111 0.716 -3.435 0.111 0.716 -3.435 0.009 -0.195 0.142 0.000
H18 -0.837 3.090 -1.733 -0.837 3.090 -1.733 0.003 0.002 -0.023 0.000
H19 -0.681 1.663 0.028 -0.681 1.663 0.028 -0.023 0.006 0.019 0.000
H20 0.956 0.006 -1.402 0.956 0.006 -1.402 -0.016 -0.001 0.008 0.000
H21 -0.325 -2.103 -1.672 -0.325 -2.103 -1.672 0.002 0.003 0.002 0.000
H22 -2.562 -1.769 -2.566 -2.562 -1.769 -2.566 -0.003 -0.003 -0.001 0.000
H23 -2.534 -0.003 -2.002 -2.534 -0.003 -2.002 0.006 -0.023 -0.004 0.000
H24 2.401 -0.153 0.398 2.401 -0.153 0.398 0.000 0.000 0.002 0.000
H25 2.871 -0.777 2.735 2.871 -0.777 2.735 -0.018 0.002 -0.003 0.000
H26 0.411 -2.299 5.020 0.411 -2.299 5.020 0.010 0.006 -0.008 0.000
H27 2.117 -1.913 4.782 2.117 -1.913 4.782 0.011 -0.002 0.007 0.000
H28 0.992 -0.663 5.300 0.992 -0.663 5.300 0.005 0.003 0.002 0.000
H29 -1.289 -1.532 3.368 -1.289 -1.532 3.368 0.014 0.005 -0.008 0.000
H30 -1.754 -0.940 1.019 -1.754 -0.940 1.019 -0.012 -0.003 -0.003 0.000

Sum of the work: 0.844 eV. Energy above the relaxed shape: 0.873 eV

O=[N+]([O-])c1cccc(CB(O)O)c1

atom x y z x0 y0 z0 Fx Fy Fz work
O1 -1.712 0.344 3.810 -1.819 0.361 3.830 -0.714 -1.384 4.717 0.074
N2 -1.369 0.765 2.794 -1.555 0.844 2.739 -5.895 8.436 -5.004 1.019
O3 -1.994 1.789 2.192 -2.029 1.884 2.306 1.344 -1.441 2.236 0.035
C4 -0.600 0.174 1.879 -0.598 0.121 1.888 1.954 -0.132 -2.872 -0.007
C5 -0.291 -0.972 2.433 -0.057 -1.067 2.358 7.770 -5.696 -1.458 1.234
C6 1.075 -1.684 1.462 0.845 -1.731 1.541 -5.066 -3.614 8.056 0.986
C7 1.187 -1.186 0.303 1.186 -1.207 0.298 2.315 0.763 -4.696 0.003
C8 0.524 0.049 -0.211 0.634 -0.012 -0.162 3.005 -5.561 2.124 0.387
C9 0.934 0.511 -1.424 0.988 0.536 -1.515 3.906 -0.927 -3.432 0.250
B10 0.081 0.220 -2.550 -0.158 0.442 -2.602 -10.222 3.113 -3.084 1.647
O11 -0.019 0.580 -3.871 0.083 0.613 -3.938 8.261 -0.135 -0.447 0.434
O12 -1.476 0.298 -2.210 -1.435 0.213 -2.209 1.766 -0.878 -0.165 0.073
C13 -0.261 0.792 0.449 -0.277 0.656 0.654 -0.400 -8.781 9.715 1.596
H14 -0.243 -1.451 3.504 -0.341 -1.441 3.329 -0.933 1.561 -2.475 0.270
H15 1.378 -2.774 1.969 1.286 -2.659 1.875 -0.206 3.325 -1.839 0.287
H16 2.032 -1.696 -0.296 1.895 -1.737 -0.326 -1.528 1.193 0.233 0.077
H17 1.248 1.471 -1.283 1.250 1.596 -1.420 0.136 3.131 -0.579 0.235
H18 1.847 0.111 -1.842 1.888 0.044 -1.888 1.168 -0.817 0.667 0.036
H19 1.215 0.763 -4.044 1.004 0.768 -4.146 -5.229 -0.617 -0.099 0.555
H20 -2.136 0.458 -2.948 -2.045 0.202 -2.950 1.914 -0.489 1.044 0.149
H21 -0.491 1.617 0.143 -0.744 1.576 0.339 -3.345 8.950 -2.642 -0.019

Sum of the work: 9.321 eV. Energy above the relaxed shape: 10.261 eV